Geometry of C/N=C(\CCc1ccccc1)[S@@](C)=O, C11H15NOS, calculated (gas phase, Å, at the energy minimum)

29
C/N=C(\CCc1ccccc1)[S@@](C)=O
C 1.4251 0.4290 1.4790
N 1.6008 -0.5754 0.4455
C 0.6540 -1.3351 0.0980
C -0.7755 -1.4320 0.5385
C -1.6986 -0.6313 -0.4025
C -1.3663 0.8342 -0.4012
C -0.4925 1.3684 -1.3473
C -0.1173 2.7071 -1.2939
C -0.6154 3.5315 -0.2910
C -1.4979 3.0124 0.6514
C -1.8680 1.6737 0.5943
S 1.0634 -2.4310 -1.3142
C 2.3604 -3.3365 -0.4596
O -0.0773 -3.3657 -1.4952
H 0.5255 0.3064 2.0825
H 1.3832 1.4055 0.9957
H 2.3006 0.4122 2.1244
H -1.0708 -2.4810 0.5057
H -0.8746 -1.0655 1.5591
H -2.7284 -0.7841 -0.0782
H -1.6131 -1.0423 -1.4088
H -0.0981 0.7298 -2.1279
H 0.5619 3.1047 -2.0348
H -0.3247 4.5715 -0.2482
H -1.8987 3.6502 1.4269
H -2.5561 1.2742 1.3296
H 1.9141 -3.8601 0.3835
H 2.7690 -4.0456 -1.1749
H 3.1153 -2.6251 -0.1365

Rotational constants (GHz): 1.264, 0.371, 0.350